Molecules relaxed and distorted, computed positions (nm). Atoms in the order of the SMILES, hydrogens last

**C#CCC[C@@](O)(C#N)CC=C**

Relaxed:
atom x y z
C1 -0.1702 -0.4325 0.0117
C2 -0.1464 -0.3199 0.0471
C3 -0.1148 -0.1829 0.0870
C4 -0.0230 -0.1155 -0.0150
C5 0.0127 0.0277 0.0229
O6 -0.1084 0.0989 0.0366
C7 0.0861 0.0277 0.1524
N8 0.1452 0.0285 0.2518
C9 0.1021 0.0921 -0.0844
C10 0.1354 0.2340 -0.0504
C11 0.0793 0.3392 -0.1101
H12 -0.1920 -0.5320 -0.0183
H13 -0.0669 -0.1841 0.1851
H14 -0.2067 -0.1254 0.0968
H15 0.0688 -0.1732 -0.0260
H16 -0.0724 -0.1119 -0.1121
H17 -0.0871 0.1929 0.0393
H18 0.1928 0.0324 -0.0946
H19 0.0466 0.0875 -0.1782
H20 0.2062 0.2496 0.0303
H21 0.1041 0.4402 -0.0809
H22 0.0086 0.3265 -0.1910

197.2 kJ/mol higher:
atom x y z
C1 -0.1702 -0.4325 0.0117
C2 -0.1464 -0.3199 0.0471
C3 -0.1148 -0.1829 0.0870
C4 -0.0230 -0.1155 -0.0150
C5 0.0127 0.0277 0.0229
O6 -0.1084 0.0989 0.0366
C7 0.0861 0.0277 0.1524
N8 0.1452 0.0285 0.2518
C9 0.1186 0.0934 -0.0561
C10 0.1354 0.2340 -0.0504
C11 0.0793 0.3392 -0.1101
H12 -0.1920 -0.5320 -0.0183
H13 -0.0669 -0.1841 0.1851
H14 -0.2067 -0.1254 0.0968
H15 0.0688 -0.1732 -0.0260
H16 -0.0724 -0.1119 -0.1121
H17 -0.0871 0.1929 0.0393
H18 0.1928 0.0324 -0.0946
H19 0.0466 0.0875 -0.1782
H20 0.2062 0.2496 0.0303
H21 0.1041 0.4402 -0.0809
H22 0.0086 0.3265 -0.1910

**O=C[C@@H](Cc1cccs1)B(O)O**

Relaxed:
atom x y z
O1 0.1728 -0.2200 -0.0907
C2 0.0579 -0.1847 -0.0747
C3 -0.0069 -0.0688 -0.1453
C4 -0.1259 -0.0146 -0.0644
C5 -0.0861 0.0331 0.0720
C6 -0.1079 -0.0297 0.1917
C7 -0.0531 0.0402 0.3028
C8 0.0099 0.1552 0.2654
S9 0.0026 0.1791 0.0959
B10 0.0958 0.0424 -0.1952
O11 0.0426 0.1629 -0.2304
O12 0.2285 0.0204 -0.2077
H13 -0.0069 -0.2414 -0.0054
H14 -0.0473 -0.1128 -0.2378
H15 -0.1731 0.0656 -0.1208
H16 -0.2007 -0.0930 -0.0509
H17 -0.1624 -0.1227 0.1995
H18 -0.0602 0.0066 0.4051
H19 0.0598 0.2272 0.3280
H20 0.1104 0.2238 -0.2604
H21 0.2501 -0.0689 -0.1769

147.5 kJ/mol higher:
atom x y z
O1 0.1785 -0.2176 -0.0868
C2 0.0571 -0.1830 -0.0688
C3 -0.0117 -0.0716 -0.1418
C4 -0.1311 -0.0132 -0.0636
C5 -0.0918 0.0395 0.0688
C6 -0.1052 -0.0302 0.1949
C7 -0.0519 0.0377 0.3036
C8 0.0071 0.1514 0.2679
S9 0.0061 0.1808 0.0995
B10 0.0985 0.0490 -0.1921
O11 0.0491 0.1601 -0.2329
O12 0.2245 0.0213 -0.2045
H13 -0.0076 -0.2324 -0.0040
H14 -0.0502 -0.1127 -0.2323
H15 -0.1732 0.0706 -0.1210
H16 -0.1970 -0.0886 -0.0574
H17 -0.1598 -0.1167 0.1960
H18 -0.0589 0.0076 0.3998
H19 0.0558 0.2328 0.3260
H20 0.1150 0.2147 -0.2574
H21 0.2511 -0.0749 -0.1785